# Calculated tautomeric equilibria (isolated molecules, 298.15 K, ±0.2 to 0.9 kcal/mol)

tautomer A: tautomer B, ΔH (A to B) (kcal/mol), ΔG (A to B) (kcal/mol)
NC(=O)NF: N=C(O)NF, 11.1, 11.4
NC(=O)NF: NC(O)=NF, 1.9, 2.1
COC(=O)CCCCCC(C)(C)C: COC(O)=CCCCCC(C)(C)C, 25.4, 26.1
CC(=O)CC(O)Oc1ccccc1: CC(O)=CC(O)Oc1ccccc1, 10.6, 10.8
CC(=O)CC(O)Oc1ccccc1: C=C(O)CC(O)Oc1ccccc1, 12.6, 12.9
O=C(Cc1ccccc1)CP(=O)(O)O: O=P(O)(O)CC(O)=Cc1ccccc1, 8.8, 9.0
O=C(Cc1ccccc1)CP(=O)(O)O: O=P(O)(O)C=C(O)Cc1ccccc1, 2.9, 3.1
CC(=O)Oc1c[nH]c(Cl)n1: C=C(O)Oc1cnc(Cl)[nH]1, 30.5, 30.8
CC(=O)Oc1c[nH]c(Cl)n1: CC(=O)Oc1cnc(Cl)[nH]1, 2.7, 2.6
CC(=O)Oc1c[nH]c(Cl)n1: C=C(O)Oc1c[nH]c(Cl)n1, 25.0, 25.8
N#CCSC(=O)Cc1cccs1: N#CCSC(O)=Cc1cccs1, 13.6, 14.0
O=Cc1cncc(S)c1: O=CC1=CN=CC(=S)C1, 25.4, 25.4
CC(C)Oc1onnc1NC(=O)c1cc(C#N)cnn1: CC(C)Oc1onnc1N=C(O)c1cc(C#N)cnn1, 8.4, 9.0
CC(C)C1CCN(CO)C(=O)C1: CC(C)C1C=C(O)N(CO)CC1, 23.7, 23.7
CC(=O)CC=Cc1cccc(C(C)(C)C)c1: CC(=O)C=CCc1cccc(C(C)(C)C)c1, 0.2, 0.7
CC(=O)CC=Cc1cccc(C(C)(C)C)c1: C=C(O)C=CCc1cccc(C(C)(C)C)c1, 10.8, 11.8
CC(=O)CC=Cc1cccc(C(C)(C)C)c1: CC(O)=CC=Cc1cccc(C(C)(C)C)c1, 4.9, 5.3
CC(=O)CC=Cc1cccc(C(C)(C)C)c1: C=C(O)CC=Cc1cccc(C(C)(C)C)c1, 11.2, 11.8
COC1CC(Br)CCC1=O: COC1CC(Br)CC=C1O, 8.3, 8.5
COC1CC(Br)CCC1=O: COC1=C(O)CCC(Br)C1, 6.2, 6.3